Calculated positions (Å), relaxed molecules. Atoms in the order of the SMILES, hydrogens last

CN(C)[C@H]1CC[C@@H](C(F)(F)F)C1

Angles: C1–N2–C3 109°, C1–N2–C4 111°, C3–N2–C4 111°, N2–C4–C5 113°, N2–C4–C12 114°, C5–C4–C12 102°, C4–C5–C6 106°, C5–C6–C7 105°, C6–C7–C8 113°, C6–C7–C12 105°, C8–C7–C12 113°, C7–C8–F9 111°, C7–C8–F10 113°, C7–C8–F11 111°, F9–C8–F10 107°, F9–C8–F11 107°, F10–C8–F11 107°, C4–C12–C7 103°

C7 [C@@H]: H24, C8, C12 clockwise seen from C6

Positions:
C1 0.61 -2.38 1.19
N2 1.15 -1.41 0.25
C3 2.57 -1.24 0.50
C4 0.45 -0.14 0.36
C5 0.94 0.90 -0.66
C6 -0.21 1.91 -0.81
C7 -1.44 1.23 -0.16
C8 -2.69 1.38 -0.98
F9 -3.02 2.67 -1.14
F10 -2.58 0.85 -2.20
F11 -3.74 0.78 -0.39
C12 -1.04 -0.23 0.04
H13 1.18 -3.30 1.12
H14 -0.42 -2.60 0.95
H15 0.66 -2.02 2.23
H16 3.02 -0.60 -0.26
H17 3.06 -2.21 0.45
H18 2.77 -0.80 1.49
H19 0.57 0.28 1.38
H20 1.87 1.38 -0.36
H21 1.12 0.38 -1.60
H22 0.00 2.85 -0.30
H23 -0.40 2.14 -1.85
H24 -1.66 1.68 0.80
H25 -1.16 -0.80 -0.88
H26 -1.63 -0.71 0.82

C=C(C)C(=O)COc1ccccc1

Double bonds: C1=C2, C4=O5
Aromatic bonds: C8:C9, C8:C13, C9:C10, C10:C11, C11:C12, C12:C13

Angles: C1–C2–C3 124°, C1–C2–C4 121°, C3–C2–C4 115°, C2–C4–O5 120°, C2–C4–C6 121°, O5–C4–C6 118°, C4–C6–O7 116°, C6–O7–C8 117°, O7–C8–C9 124°, O7–C8–C13 115°, C9–C8–C13 120°, C8–C9–C10 119°, C9–C10–C11 121°, C10–C11–C12 119°, C11–C12–C13 120°, C8–C13–C12 120°

Positions:
C1 2.63 0.07 0.11
C2 1.92 -0.59 1.03
C3 2.09 -0.40 2.50
C4 0.92 -1.62 0.63
O5 0.45 -2.37 1.46
C6 0.51 -1.81 -0.83
O7 0.28 -0.63 -1.56
C8 -0.78 0.14 -1.19
C9 -1.67 -0.19 -0.17
C10 -2.72 0.68 0.12
C11 -2.89 1.86 -0.59
C12 -1.99 2.18 -1.61
C13 -0.94 1.33 -1.91
H14 3.39 0.78 0.42
H15 2.48 -0.07 -0.95
H16 2.85 0.35 2.70
H17 1.16 -0.09 2.96
H18 2.38 -1.34 2.97
H19 -0.37 -2.46 -0.83
H20 1.32 -2.32 -1.35
H21 -1.57 -1.10 0.40
H22 -3.41 0.43 0.91
H23 -3.71 2.53 -0.36
H24 -2.11 3.10 -2.17
H25 -0.24 1.56 -2.70